Enthalpies of isomers of C11H15N (computed, isolated molecules, 298.15 K, from a machine-learned potential, ±0.9 kJ/mol)

isomer,enthalpy above the lowest of these (kJ/mol)
CN(C)C/C=C/c1ccccc1,0
CN(C)C/C=C\c1ccccc1,8